**Geometry, calculated (gas phase, Å, at the energy minimum)**

**c1cnc2nccnc2n1, C6H4N4**

Rotational constants (GHz): 3.255, 1.402, 0.980

14
c1cnc2nccnc2n1 C6H4N4
C -0.944 0.572 -2.092
H 0.101 -0.890 -3.312
C 0.036 0.496 2.312
N 1.160 -1.086 0.907
H 1.492 -0.995 2.925
C -0.450 0.534 0.109
N -1.156 1.090 -0.908
C 0.454 -0.530 -0.110
N -0.655 1.050 1.348
C -0.037 -0.498 -2.312
H -0.108 0.885 3.313
C 0.944 -0.572 2.092
H -1.494 0.993 -2.924
N 0.657 -1.048 -1.349

**c1cnc2nn[nH]c2c1, C5H4N4**

Rotational constants (GHz): 4.093, 1.753, 1.227

13
c1cnc2nn[nH]c2c1 C5H4N4
H -1.220 -1.944 -0.069
H 2.661 -0.552 -1.304
C -0.667 0.130 0.324
C 0.752 -1.387 -0.743
N -1.294 2.086 1.186
C -0.474 -1.168 -0.152
N 1.530 0.884 -0.387
C 1.707 -0.349 -0.836
H -2.568 0.492 1.253
C 0.339 1.093 0.185
H 0.999 -2.359 -1.143
N -1.662 0.799 0.953
N -0.104 2.277 0.734